Conformers (calculated, isolated molecules, atoms numbered as in the SMILES, hydrogens last, ±0.004 eV)

**Cc1ccccc1/C(F)=C\c1cc[nH]c1**

conformer,shape,energy above the lowest (eV)
1,C6-C7-C8-F9 -121°; C8-C10-C11-C12 16°,0.000
2,C6-C7-C8-F9 -67°; C8-C10-C11-C12 -11°,0.000
3,C6-C7-C8-F9 -65°; C8-C10-C11-C12 160°,0.010

**O=C(N[C@H]1CCCc2ncnnc21)c1ccnnc1F**

conformer,shape,energy above the lowest (eV)
1,O1-C2-N3-C4 -6°; C2-N3-C4-C5 75°; O1-C2-C14-C15 1°,0.000
2,O1-C2-N3-C4 7°; C2-N3-C4-C5 -73°; O1-C2-C14-C15 0°,0.044
3,O1-C2-N3-C4 -7°; C2-N3-C4-C5 77°; O1-C2-C14-C15 2°,0.063
4,O1-C2-N3-C4 -4°; C2-N3-C4-C5 76°; O1-C2-C14-C15 2°,0.083
5,O1-C2-N3-C4 -14°; C2-N3-C4-C5 158°; O1-C2-C14-C15 4°,0.183

**C=CCC[C@H](Cl)C=C**

conformer,shape,energy above the lowest (eV)
1,C1-C2-C3-C4 117°; C2-C3-C4-C5 -62°; C3-C4-C5-Cl6 -62°; C4-C5-C7-C8 -120°,0.000
2,C1-C2-C3-C4 -120°; C2-C3-C4-C5 64°; C3-C4-C5-Cl6 -175°; C4-C5-C7-C8 -122°,0.006

**C=C[C@H](O/C=C\c1ccc(OC)cc1)C1CC1**

conformer,shape,energy above the lowest (eV)
1,C1-C2-C3-O4 -123°; C2-C3-O4-C5 71°; C3-O4-C5-C6 179°; C5-C6-C7-C8 179°; C9-C10-O11-C12 1°,0.000
2,C1-C2-C3-O4 5°; C2-C3-O4-C5 80°; C3-O4-C5-C6 -167°; C5-C6-C7-C8 175°; C9-C10-O11-C12 1°,0.013
3,C1-C2-C3-O4 -131°; C2-C3-O4-C5 70°; C3-O4-C5-C6 -178°; C5-C6-C7-C8 -1°; C9-C10-O11-C12 0°,0.036
4,C1-C2-C3-O4 133°; C2-C3-O4-C5 156°; C3-O4-C5-C6 162°; C5-C6-C7-C8 3°; C9-C10-O11-C12 0°,0.041
5,C1-C2-C3-O4 127°; C2-C3-O4-C5 140°; C3-O4-C5-C6 167°; C5-C6-C7-C8 -175°; C9-C10-O11-C12 -179°,0.053

**ClCCc1cccc(Cl)c1**

conformer,shape,energy above the lowest (eV)
1,Cl1-C2-C3-C4 179°; C2-C3-C4-C5 -89°,0.000
2,Cl1-C2-C3-C4 -67°; C2-C3-C4-C5 97°,0.014
3,Cl1-C2-C3-C4 180°; C2-C3-C4-C5 1°,0.075

**CC(C)(C)[C@]1(SCn2nncc2F)CC[C@H]1F**

conformer,shape,energy above the lowest (eV)
1,C1-C2-C5-S6 -63°; C2-C5-S6-C7 -90°; C5-S6-C7-N8 -99°; S6-C7-N8-N9 111°,0.000
2,C1-C2-C5-S6 -61°; C2-C5-S6-C7 179°; C5-S6-C7-N8 83°; S6-C7-N8-N9 -114°,0.036
3,C1-C2-C5-S6 -56°; C2-C5-S6-C7 -168°; C5-S6-C7-N8 96°; S6-C7-N8-N9 -110°,0.045
4,C1-C2-C5-S6 -178°; C2-C5-S6-C7 93°; C5-S6-C7-N8 -84°; S6-C7-N8-N9 -63°,0.067
5,C1-C2-C5-S6 -63°; C2-C5-S6-C7 -88°; C5-S6-C7-N8 129°; S6-C7-N8-N9 -113°,0.122